**Bonds broken and formed, computed (gas phase, 298.15 K, bond dissociation enthalpies in kcal/mol, from a machine-learned potential, ±0.6 kcal/mol)**

CC(=O)CCC(C)NC(C)=O + CCl → CC + CC(=O)CCC(Cl)NC(C)=O: ΔH -2.0 kcal/mol
  broken: C-C in CC(=O)CCC(C)NC(C)=O 83.0, C-Cl in CCl 83.6
  formed: C-C in CC 90.0, C-Cl in CC(=O)CCC(Cl)NC(C)=O 78.6